Geometry of CO/C(C[N+](=O)[O-])=N\CCC(C)=O, C7H12N2O4, computed (gas phase, Å, at the energy minimum):

25
CO/C(C[N+](=O)[O-])=N\CCC(C)=O
H 1.677 -1.465 -0.938
H 3.172 -0.541 -0.571
C 2.363 -1.140 -0.157
N 2.998 2.061 0.247
H 1.103 2.567 -0.479
O 1.642 -0.425 0.854
H -1.227 0.363 2.508
O 2.924 2.621 1.325
H -2.907 -0.998 1.340
C 0.967 0.680 0.460
C -3.177 -1.045 -1.517
C -2.253 -0.336 0.766
O 4.033 1.797 -0.349
H -2.814 0.587 0.599
H -0.413 -0.975 1.682
O -0.926 -1.467 -0.867
H -4.070 -1.400 -1.003
H -2.950 -1.684 -2.365
C 1.704 1.669 -0.401
H 1.957 1.273 -1.379
C -2.006 -1.000 -0.572
N -0.217 0.952 0.806
H 2.782 -2.005 0.345
C -0.975 -0.054 1.534
H -3.387 -0.034 -1.867

Rotational constants (GHz): 1.663, 0.400, 0.376